Calculated positions (nm), relaxed molecules. Atoms in the order of the SMILES, hydrogens last

Positions:
C1 -0.3368 0.0647 -0.2257
C2 -0.2255 0.0194 -0.1353
C3 -0.1991 -0.1156 -0.1150
C4 -0.0949 -0.1566 -0.0321
C5 -0.0142 -0.0636 0.0327
C6 0.0970 -0.1076 0.1254
C7 0.2284 -0.0419 0.0960
C8 0.2878 0.0433 0.1800
N9 0.4037 0.1171 0.1540
C10 -0.0401 0.0720 0.0117
C11 -0.1441 0.1126 -0.0705
H12 -0.2971 0.1086 -0.3174
H13 -0.4008 -0.0187 -0.2537
H14 -0.3984 0.1403 -0.1773
H15 -0.2605 -0.1899 -0.1644
H16 -0.0764 -0.2623 -0.0177
H17 0.0687 -0.0851 0.2286
H18 0.1065 -0.2162 0.1186
H19 0.2740 -0.0625 -0.0003
H20 0.2418 0.0657 0.2756
H21 0.4579 0.0814 0.0770
H22 0.4618 0.1311 0.2350
H23 0.0226 0.1458 0.0600
H24 -0.1627 0.2183 -0.0851

Bonds of each atom but hydrogen, with their lengths:
C1: C2 0.1504, H12 0.1091, H13 0.1088, H14 0.1089
C2: C1 0.1504, C3 0.1390, C11 0.1397
C3: C2 0.1390, C4 0.1393, H15 0.1083
C4: C3 0.1393, C5 0.1391, H16 0.1083
C5: C4 0.1391, C6 0.1513, C10 0.1396
C6: C5 0.1513, C7 0.1498, H17 0.1093, H18 0.1092
C7: C6 0.1498, C8 0.1336, H19 0.1085
C8: C7 0.1336, N9 0.1398, H20 0.1084
N9: C8 0.1398, H21 0.1007, H22 0.1007
C10: C5 0.1396, C11 0.1386, H23 0.1082
C11: C2 0.1397, C10 0.1386, H24 0.1083

Double bond: C7=C8
Aromatic bonds: C2:C3, C2:C11, C3:C4, C4:C5, C5:C10, C10:C11

SMILES: Cc1ccc(C/C=C/N)cc1

Positions:
C1 -0.1237 0.1906 0.0725
C2 -0.0807 0.0859 0.0306
C3 -0.0260 -0.0425 -0.0166
C4 0.0901 -0.0196 -0.1124
N5 0.0178 -0.1303 0.0919
H6 -0.1619 0.2826 0.1090
H7 -0.1054 -0.0949 -0.0700
H8 0.0594 0.0420 -0.1966
H9 0.1263 -0.1156 -0.1486
H10 0.1715 0.0313 -0.0609
H11 -0.0585 -0.1453 0.1567
H12 0.0908 -0.0839 0.1446

Bonds of each atom but hydrogen, with their lengths:
C1: C2 0.1207, H6 0.1061
C2: C1 0.1207, C3 0.1473
C3: C2 0.1473, C4 0.1523, N5 0.1463, H7 0.1091
C4: C3 0.1523, H8 0.1088, H9 0.1088, H10 0.1089
N5: C3 0.1463, H11 0.1012, H12 0.1013

Triple bond: C1#C2

SMILES: C#C[C@@H](C)N